## Calculated conformers (isolated molecules, atoms numbered as in the SMILES, hydrogens last, from a machine-learned potential, ±0.4 kJ/mol)

### C[Si](C)(C)COC(=O)/C=C/F

conformer: shape | energy above the lowest (kJ/mol)
- 1: C1-Si2-C5-O6 -61°; Si2-C5-O6-C7 -94°; C5-O6-C7-O8 -1°; O6-C7-C9-C10 -178° | 0.00
- 2: C1-Si2-C5-O6 60°; Si2-C5-O6-C7 180°; C5-O6-C7-O8 0°; O6-C7-C9-C10 -180° | 0.12
- 3: C1-Si2-C5-O6 -60°; Si2-C5-O6-C7 -180°; C5-O6-C7-O8 0°; O6-C7-C9-C10 0° | 2.28
- 4: C1-Si2-C5-O6 -180°; Si2-C5-O6-C7 95°; C5-O6-C7-O8 2°; O6-C7-C9-C10 1° | 2.43

### Cc1ccc(/C=C/C(=O)OCC2CCC2)cc1

- 1: C4-C5-C6-C7 0°; C6-C7-C8-O9 1°; C7-C8-O10-C11 -180°; C8-O10-C11-C12 179°; O10-C11-C12-C13 54° | 0.00
- 2: C4-C5-C6-C7 -6°; C6-C7-C8-O9 -1°; C7-C8-O10-C11 180°; C8-O10-C11-C12 -83°; O10-C11-C12-C13 -171° | 0.11
- 3: C4-C5-C6-C7 176°; C6-C7-C8-O9 0°; C7-C8-O10-C11 -178°; C8-O10-C11-C12 82°; O10-C11-C12-C13 64° | 0.13
- 4: C4-C5-C6-C7 -177°; C6-C7-C8-O9 2°; C7-C8-O10-C11 180°; C8-O10-C11-C12 -180°; O10-C11-C12-C13 -71° | 0.28
- 5: C4-C5-C6-C7 -176°; C6-C7-C8-O9 3°; C7-C8-O10-C11 179°; C8-O10-C11-C12 -97°; O10-C11-C12-C13 -55° | 0.93

### Cc1ccc(/C=C/C(=O)OCCN)cc1

- 1: C4-C5-C6-C7 -1°; C6-C7-C8-O9 -1°; C7-C8-O10-C11 -179°; C8-O10-C11-C12 -180°; O10-C11-C12-N13 -64° | 0.00
- 2: C4-C5-C6-C7 0°; C6-C7-C8-O9 0°; C7-C8-O10-C11 180°; C8-O10-C11-C12 177°; O10-C11-C12-N13 -63° | 0.10
- 3: C4-C5-C6-C7 4°; C6-C7-C8-O9 2°; C7-C8-O10-C11 179°; C8-O10-C11-C12 -85°; O10-C11-C12-N13 -60° | 1.37
- 4: C4-C5-C6-C7 -2°; C6-C7-C8-O9 0°; C7-C8-O10-C11 180°; C8-O10-C11-C12 -83°; O10-C11-C12-N13 -179° | 3.14

### Cc1ccc(/C=C/C(=O)OCOC(F)(F)F)cc1

- 1: C4-C5-C6-C7 -178°; C6-C7-C8-O9 2°; C7-C8-O10-C11 -178°; C8-O10-C11-O12 83°; O10-C11-O12-C13 85° | 0.00
- 2: C4-C5-C6-C7 -1°; C6-C7-C8-O9 -177°; C7-C8-O10-C11 -175°; C8-O10-C11-O12 82°; O10-C11-O12-C13 85° | 1.53
- 3: C4-C5-C6-C7 173°; C6-C7-C8-O9 176°; C7-C8-O10-C11 175°; C8-O10-C11-O12 -108°; O10-C11-O12-C13 84° | 3.69
- 4: C4-C5-C6-C7 178°; C6-C7-C8-O9 0°; C7-C8-O10-C11 -180°; C8-O10-C11-O12 177°; O10-C11-O12-C13 92° | 4.89
- 5: C4-C5-C6-C7 2°; C6-C7-C8-O9 0°; C7-C8-O10-C11 -177°; C8-O10-C11-O12 84°; O10-C11-O12-C13 -161° | 5.52

### Cc1ccc(/C=C/C(=O)OC[S@](C)=O)cc1

- 1: C4-C5-C6-C7 177°; C6-C7-C8-O9 -1°; C7-C8-O10-C11 180°; C8-O10-C11-S12 -105°; O10-C11-S12-C13 53° | 0.00
- 2: C4-C5-C6-C7 177°; C6-C7-C8-O9 0°; C7-C8-O10-C11 179°; C8-O10-C11-S12 -90°; O10-C11-S12-C13 -65° | 1.51
- 3: C4-C5-C6-C7 172°; C6-C7-C8-O9 -3°; C7-C8-O10-C11 180°; C8-O10-C11-S12 104°; O10-C11-S12-C13 -74° | 1.66
- 4: C4-C5-C6-C7 -173°; C6-C7-C8-O9 1°; C7-C8-O10-C11 -179°; C8-O10-C11-S12 84°; O10-C11-S12-C13 -167° | 1.85
- 5: C4-C5-C6-C7 176°; C6-C7-C8-O9 -1°; C7-C8-O10-C11 -179°; C8-O10-C11-S12 83°; O10-C11-S12-C13 -164° | 2.05

### Cc1ccc(/C=C/C(=O)OCS)cc1

- 1: C4-C5-C6-C7 179°; C6-C7-C8-O9 1°; C7-C8-O10-C11 -180°; C8-O10-C11-S12 78°; O10-C11-S12-H24 -78° | 0.00
- 2: C4-C5-C6-C7 1°; C6-C7-C8-O9 -176°; C7-C8-O10-C11 -178°; C8-O10-C11-S12 77°; O10-C11-S12-H24 -78° | 2.75
- 3: C4-C5-C6-C7 -5°; C6-C7-C8-O9 -1°; C7-C8-O10-C11 180°; C8-O10-C11-S12 169°; O10-C11-S12-H24 73° | 9.82
- 4: C4-C5-C6-C7 179°; C6-C7-C8-O9 178°; C7-C8-O10-C11 179°; C8-O10-C11-S12 -177°; O10-C11-S12-H24 -74° | 11.56